**Bonds broken and formed, computed (gas phase, 298.15 K, bond dissociation enthalpies in kJ/mol, ±3 kJ/mol)**

CC(=O)OCOc1cccc(C(F)(F)F)c1 + O → CC(=O)OO + COc1cccc(C(F)(F)F)c1; broken O-C in CC(=O)OCOc1cccc(C(F)(F)F)c1 376.0, O-H in O 496.4; formed O-O in CC(=O)OO 191.6, C-H in COc1cccc(C(F)(F)F)c1 411.0; ΔH 872.4 - 602.6 = 269.8 kJ/mol

CC(=O)OCOc1cccc(C2CC2)c1 + O → CC(=O)OCOc1cccc(O)c1 + C1CC1; broken C-C in CC(=O)OCOc1cccc(C2CC2)c1 471.3, O-H in O 496.4; formed C-O in CC(=O)OCOc1cccc(O)c1 466.5, C-H in C1CC1 454.7; ΔH 967.7 - 921.2 = 46.5 kJ/mol